Computed geometry (gas phase, Å, at the energy minimum)

24
C10H11NO2
C -2.60 1.92 -1.23
H 0.04 2.28 -1.68
C 0.88 0.62 -0.61
H 2.64 -0.92 0.26
C -1.48 1.06 -0.78
H 3.27 -3.21 2.62
C -2.61 3.37 -1.01
C 3.16 -2.96 1.57
O -2.34 2.82 -2.30
N 1.75 -1.27 0.57
H 3.96 -2.28 1.28
H -1.75 3.81 -0.52
H 1.91 0.89 -0.85
H -2.74 -0.37 0.20
C 1.78 -2.40 1.35
O 0.79 -2.93 1.81
H -3.57 1.42 -1.29
H -0.88 -1.76 1.03
C 0.63 -0.53 0.15
C -1.72 -0.08 -0.03
C -0.16 1.40 -1.07
H -3.55 3.90 -0.91
C -0.68 -0.88 0.44
H 3.26 -3.88 1.00
SMILES: CC(=O)Nc1ccc([C@H]2CO2)cc1